Isomers (computed, gas phase, 298.15 K, ±0.2 kcal/mol)

**C10H12O4**

| isomer | ΔH relative to the lowest isomer listed (kcal/mol) |
| --- | --- |
| COC(=O)/C=C/C=C\C=C/OC(C)=O | 1.5 |
| COC(=O)/C=C/C=C\C=C\OC(C)=O | 1.5 |
| COC(=O)/C=C/C=C/C=C/OC(C)=O | 0.2 |
| COC(=O)/C=C/C=C/C=C\OC(C)=O | 0.0 |

**C12H16N4O2**

| isomer | ΔH relative to the lowest isomer listed (kcal/mol) |
| --- | --- |
| C#Cc1ccn([C@@H](C(=O)NN)C(C)C)c1/C=N\O | 3.7 |
| C#Cc1ccn([C@@H](C(=O)NN)C(C)C)c1/C=N/O | 0.0 |

**C9H14O3**

| isomer | ΔH relative to the lowest isomer listed (kcal/mol) |
| --- | --- |
| COC(=O)C/C(O)=C\C1CCC1 | 1.7 |
| COC(=O)C/C(O)=C/C1CCC1 | 0.0 |

**C6H8F3NO**

| isomer | ΔH relative to the lowest isomer listed (kcal/mol) |
| --- | --- |
| C=CO[C@@H](N)/C=C\C(F)(F)F | 4.1 |
| C=CO[C@@H](N)/C=C/C(F)(F)F | 0.0 |